## Calculated conformers (gas phase, atoms numbered as in the SMILES, hydrogens last, machine-learned potential, ±0.4 kJ/mol)

### NC[C@@H]1C[C@@H](S(=O)(=O)c2ccccn2)[C@@H]1CO

conformer,shape,ΔE (kJ/mol)
1,H18-N1-C2-C3 52°; N1-C2-C3-C4 167°; C4-C5-S6-O7 167°; C5-S6-C9-C10 -131°; C5-C15-C16-O17 -56°; hydrogen bond O17-H···N1 1.94 Å,0.00
2,H18-N1-C2-C3 177°; N1-C2-C3-C4 48°; C4-C5-S6-O7 64°; C5-S6-C9-C10 120°; C5-C15-C16-O17 -31°; hydrogen bond O17-H···N1 1.88 Å,1.81
3,H18-N1-C2-C3 -176°; N1-C2-C3-C4 -76°; C4-C5-S6-O7 40°; C5-S6-C9-C10 134°; C5-C15-C16-O17 78°; hydrogen bond O17-H···O8 2.04 Å,8.44
4,H18-N1-C2-C3 64°; N1-C2-C3-C4 173°; C4-C5-S6-O7 -63°; C5-S6-C9-C10 -126°; C5-C15-C16-O17 68°,15.23

### NC[C@@H]1C[C@@H](S(=O)(=O)c2ccccn2)[C@H]1CO

conformer,shape,ΔE (kJ/mol)
1,H18-N1-C2-C3 66°; N1-C2-C3-C4 170°; C4-C5-S6-O7 39°; C5-S6-C9-C10 131°; C5-C15-C16-O17 -66°; hydrogen bond O17-H···O8 2.05 Å,0.00
2,H18-N1-C2-C3 58°; N1-C2-C3-C4 -69°; C4-C5-S6-O7 39°; C5-S6-C9-C10 131°; C5-C15-C16-O17 -68°; hydrogen bond O17-H···O8 2.04 Å,1.39
3,H18-N1-C2-C3 73°; N1-C2-C3-C4 177°; C4-C5-S6-O7 37°; C5-S6-C9-C10 -174°; C5-C15-C16-O17 -175°; hydrogen bond O17-H···N1 1.98 Å,1.93
4,H18-N1-C2-C3 80°; N1-C2-C3-C4 54°; C4-C5-S6-O7 36°; C5-S6-C9-C10 -118°; C5-C15-C16-O17 -70°; hydrogen bond O17-H···O8 2.02 Å,3.78
5,H18-N1-C2-C3 -176°; N1-C2-C3-C4 171°; C4-C5-S6-O7 36°; C5-S6-C9-C10 -171°; C5-C15-C16-O17 -67°; hydrogen bond O17-H···O8 2.03 Å,5.15